# Geometry and vibrations, computed (isolated molecules, Å, at the energy minimum)

## NC[C@H]1C=C[C@H](C(F)F)C=C1, C8H11F2N

Harmonic vibrations (cm^-1): 32, 80, 111, 128, 162, 237, 296, 316, 345, 419, 460, 484, 527, 584, 589, 672, 740, 758, 864, 870, 891, 924, 952, 998, 1008, 1024, 1034, 1089, 1094, 1117, 1124, 1158, 1184, 1198, 1224, 1263, 1284, 1348, 1370, 1383, 1390, 1406, 1418, 1429, 1450, 1496, 1672, 1685, 1734, 2995, 3016, 3043, 3089, 3098, 3148, 3150, 3184, 3185, 3495, 3577
Zero-point energy: 4.960 eV
Entropy at 298.15 K (vibrations below 60 cm^-1 counted as 60): 421.8 J/(mol K)
Rotational constants (GHz): 2.520, 0.597, 0.544

22
NC[C@H]1C=C[C@H](C(F)F)C=C1 C8H11F2N
H -2.447 1.759 1.235
H 2.318 -0.161 -0.140
C 1.869 -2.186 -0.379
H -1.259 0.374 -2.094
H -0.172 2.461 1.153
C -0.707 0.088 -1.205
H 1.229 -0.948 2.025
C -0.582 -0.229 1.251
H -1.037 -0.184 2.235
C 0.553 -0.329 -1.333
H -2.532 1.983 -0.502
C -1.865 1.701 0.314
H 1.007 -0.390 -2.313
H 1.050 -2.903 -0.429
F 2.699 -2.559 0.631
F 2.587 -2.279 -1.530
H -0.236 2.651 -0.453
H -2.340 -0.360 0.071
C -1.420 0.236 0.102
C 1.400 -0.758 -0.170
N -0.797 2.684 0.389
C 0.679 -0.648 1.142

## O=S(=O)(N/C=N/O)c1nnno1, C2H3N5O4S

Harmonic vibrations (cm^-1): 27, 38, 100, 130, 152, 166, 283, 313, 339, 352, 356, 392, 399, 548, 566, 595, 611, 646, 679, 743, 939, 946, 953, 1026, 1032, 1056, 1210, 1224, 1283, 1326, 1360, 1444, 1451, 1488, 1529, 1721, 3196, 3577, 3845
Zero-point energy: 2.358 eV
Entropy at 298.15 K (vibrations below 60 cm^-1 counted as 60): 441.0 J/(mol K)
Rotational constants (GHz): 1.254, 0.607, 0.462

15
O=S(=O)(N/C=N/O)c1nnno1 C2H3N5O4S
O -0.484 1.105 -1.972
N -0.257 0.908 1.615
H 2.857 -3.127 0.098
N 1.255 -2.220 -0.150
N -0.159 2.004 2.456
O -2.621 0.368 -0.906
H 1.353 -0.569 -1.427
C -0.795 1.407 0.549
S -1.213 0.494 -0.924
N -0.587 -0.965 -0.655
H -1.106 -1.558 -0.021
O 2.614 -2.365 -0.433
N -0.595 3.043 1.933
C 0.786 -1.221 -0.776
O -1.049 2.695 0.612

## NC(=O)[C@@H]1NC(=O)NC1=O, C4H5N3O3

Harmonic vibrations (cm^-1): 72, 90, 152, 198, 319, 391, 396, 453, 499, 528, 576, 592, 627, 650, 683, 698, 761, 776, 924, 969, 985, 1130, 1162, 1221, 1272, 1316, 1363, 1384, 1411, 1421, 1635, 1780, 1809, 1863, 3056, 3551, 3610, 3653, 3703
Zero-point energy: 2.956 eV
Entropy at 298.15 K (vibrations below 60 cm^-1 counted as 60): 382.9 J/(mol K)
Rotational constants (GHz): 2.204, 1.206, 0.839

15
NC(=O)[C@@H]1NC(=O)NC1=O C4H5N3O3
H -1.134 1.750 -0.747
H 1.601 0.638 2.752
H 1.346 0.641 -0.927
O 1.060 -1.940 0.030
N 1.500 0.338 1.800
C -1.633 -0.163 -1.278
O -2.764 -0.105 -1.675
H -1.350 -2.260 -1.102
O -0.064 1.936 1.371
C 0.580 0.962 1.040
H 1.834 -0.573 1.523
N -0.936 -1.352 -0.980
C 0.437 0.389 -0.375
C 0.273 -1.126 -0.397
N -0.752 0.862 -1.035

## CC(=O)O[C@@H]1CC[C@@H]([SiH3])C1=O, C7H12O3Si

Harmonic vibrations (cm^-1): 32, 60, 66, 92, 110, 128, 144, 207, 257, 298, 334, 387, 460, 508, 565, 597, 608, 637, 670, 718, 770, 831, 882, 918, 934, 940, 961, 965, 993, 1001, 1027, 1071, 1092, 1096, 1154, 1181, 1204, 1211, 1269, 1278, 1314, 1327, 1350, 1387, 1413, 1481, 1488, 1500, 1513, 1798, 1815, 2250, 2254, 2282, 3037, 3047, 3055, 3059, 3067, 3118, 3129, 3144, 3182
Zero-point energy: 4.877 eV
Entropy at 298.15 K (vibrations below 60 cm^-1 counted as 60): 465.4 J/(mol K)
Rotational constants (GHz): 1.911, 0.554, 0.490

23
CC(=O)O[C@@H]1CC[C@@H]([SiH3])C1=O C7H12O3Si
C -1.599 -1.019 0.339
H -3.040 0.487 -1.422
O 0.211 -1.427 -1.244
H -0.013 1.322 2.247
H -4.307 -1.011 -0.035
H 4.254 0.869 -0.084
C 2.307 0.902 -0.954
H 0.405 -0.398 2.238
Si -3.068 -0.864 -0.824
H -0.003 1.350 -0.228
H -2.190 0.876 1.256
O 1.666 1.504 -1.771
C 3.774 0.613 -1.025
C -0.136 0.387 1.707
O 1.777 0.391 0.186
H -3.018 -1.888 -1.879
C 0.368 0.455 0.279
H -1.568 -2.051 0.697
H 3.909 -0.454 -1.191
C -1.608 -0.012 1.512
H -2.046 -0.437 2.412
C -0.286 -0.764 -0.371
H 4.212 1.171 -1.844